**Deprotonation enthalpies, calculated (gas phase, 298.15 K, machine-learned potential, ±0.5 kcal/mol)**

**CC(C)c1nc(C=O)c[nH]1**

{"ion_formed": "CC(C)c1nc(C=O)c[n-]1", "atom": "N", "deprotonation_enthalpy_kcal_per_mol": 334.6}

**CC(C)c1nc(CN)c[nH]1**

{"ion_formed": "CC(C)c1nc(CN)c[n-]1", "atom": "N", "deprotonation_enthalpy_kcal_per_mol": 346.1}
{"ion_formed": "CC(C)c1nc(C[NH-])c[nH]1", "atom": "N", "deprotonation_enthalpy_kcal_per_mol": 397.0}

**CC(C)c1nc(N(C)C)c[nH]1**

{"ion_formed": "CC(C)c1nc(N(C)C)c[n-]1", "atom": "N", "deprotonation_enthalpy_kcal_per_mol": 349.4}

**CC(C)c1nc([N+](=O)[O-])c[nH]1**

{"ion_formed": "CC(C)c1nc([N+](=O)[O-])c[n-]1", "atom": "N", "deprotonation_enthalpy_kcal_per_mol": 327.8}

**CC(C)c1ncc[nH]1**

{"ion_formed": "CC(C)c1ncc[n-]1", "atom": "N", "deprotonation_enthalpy_kcal_per_mol": 349.2}

**CCc1c[nH]c(-c2ccccc2)n1**

{"ion_formed": "CCc1c[n-]c(-c2ccccc2)n1", "atom": "N", "deprotonation_enthalpy_kcal_per_mol": 341.9}

**CCc1c[nH]c(C(F)(F)F)n1**

{"ion_formed": "CCc1c[n-]c(C(F)(F)F)n1", "atom": "N", "deprotonation_enthalpy_kcal_per_mol": 335.6}

**CCc1c[nH]c(C(N)=O)n1**

{"ion_formed": "CCc1c[n-]c(C(N)=O)n1", "atom": "N", "deprotonation_enthalpy_kcal_per_mol": 344.1}
{"ion_formed": "CCc1c[nH]c(C([NH-])=O)n1", "atom": "N", "deprotonation_enthalpy_kcal_per_mol": 357.3}

**CCc1c[nH]c(C=O)n1**

{"ion_formed": "CCc1c[n-]c(C=O)n1", "atom": "N", "deprotonation_enthalpy_kcal_per_mol": 339.5}

**CCc1c[nH]c(CC)n1**

{"ion_formed": "CCc1c[n-]c(CC)n1", "atom": "N", "deprotonation_enthalpy_kcal_per_mol": 350.2}

**CCc1c[nH]c(CN)n1**

{"ion_formed": "CCc1c[n-]c(CN)n1", "atom": "N", "deprotonation_enthalpy_kcal_per_mol": 348.4}